**Calculated reaction enthalpies from bond strengths (gas phase, 298.15 K, bond dissociation enthalpies in kJ/mol, ±3 kJ/mol)**

c1ccc(C2CCN(C3CC3)CC2)cc1 + C (methane) -> CC1CC1 (methylcyclopropane) + c1ccc(C2CCNCC2)cc1; broken C-N in c1ccc(C2CCN(C3CC3)CC2)cc1 386, C-H in C (methane) 438; formed C-C in CC1CC1 (methylcyclopropane) 412, N-H in c1ccc(C2CCNCC2)cc1 399; ΔH 824 - 811 = 13 kJ/mol

c1ccc(C2CCN(c3ccccc3)CC2)cc1 + S (hydrogen sulfide) -> SC1CCN(c2ccccc2)CC1 + c1ccccc1 (benzene); broken C-C in c1ccc(C2CCN(c3ccccc3)CC2)cc1 428, S-H in S (hydrogen sulfide) 380; formed C-S in SC1CCN(c2ccccc2)CC1 314, C-H in c1ccccc1 (benzene) 471; ΔH 808 - 785 = 23 kJ/mol

c1ccc(CN2CCCCC2)cc1 + N (ammonia) -> NN1CCCCC1 + Cc1ccccc1 (toluene); broken N-C in c1ccc(CN2CCCCC2)cc1 292, N-H in N (ammonia) 449; formed N-N in NN1CCCCC1 269, C-H in Cc1ccccc1 (toluene) 375; ΔH 741 - 644 = 97 kJ/mol

c1ccc(N2CCCCC2)cc1 + BrBr (bromine) -> Br (hydrogen bromide) + BrC1CCN(c2ccccc2)CC1; broken H-C in c1ccc(N2CCCCC2)cc1 416, Br-Br in BrBr (bromine) 192; formed H-Br in Br (hydrogen bromide) 365, C-Br in BrC1CCN(c2ccccc2)CC1 301; ΔH 608 - 666 = -58 kJ/mol